Computed conformers of CC(=O)NCC(=O)Nc1cccc(CO)c1 (gas phase, atoms numbered as in the SMILES, hydrogens last, from a machine-learned potential, ±0.004 eV)

conformer	shape	relative energy (eV)
1	C1-C2-N4-C5 177°; C2-N4-C5-C6 84°; N4-C5-C6-O7 113°; C5-C6-N8-C9 177°; C6-N8-C9-C10 -177°; hydrogen bond N8-H···O3 1.96 Å	0.000
2	C1-C2-N4-C5 -177°; C2-N4-C5-C6 -83°; N4-C5-C6-O7 -112°; C5-C6-N8-C9 -175°; C6-N8-C9-C10 168°; hydrogen bond N8-H···O3 1.95 Å	0.006
3	C1-C2-N4-C5 -178°; C2-N4-C5-C6 -84°; N4-C5-C6-O7 -114°; C5-C6-N8-C9 -175°; C6-N8-C9-C10 -4°; hydrogen bond N8-H···O3 1.95 Å	0.007
4	C1-C2-N4-C5 -178°; C2-N4-C5-C6 177°; N4-C5-C6-O7 -2°; C5-C6-N8-C9 179°; C6-N8-C9-C10 -1°	0.093
5	C1-C2-N4-C5 179°; C2-N4-C5-C6 -174°; N4-C5-C6-O7 -3°; C5-C6-N8-C9 -180°; C6-N8-C9-C10 177°	0.100